Reaction enthalpies from bond strengths (computed, isolated molecules, 298.15 K, bond dissociation enthalpies in kcal/mol, ±0.5 kcal/mol):

O=C(O)c1nc(O)co1 + Br -> O=C(O)Br + Oc1cocn1: ΔH 7.3 kcal/mol
  broken: C-C in O=C(O)c1nc(O)co1 108.1, Br-H in Br 87.2
  formed: C-Br in O=C(O)Br 68.8, C-H in Oc1cocn1 119.2

CCCC(=O)CN + N -> NCN + CCCC=O: ΔH 13.3 kcal/mol
  broken: C-C in CCCC(=O)CN 77.1, N-H in N 107.2
  formed: C-N in NCN 81.9, C-H in CCCC=O 89.1